Bond dissociation enthalpies, computed (isolated molecules, 298.15 K, machine-learned potential, ±0.5 kcal/mol)

**N#CCCC(=O)C(=O)CC=O**

bond  radicals formed                                 bond dissociation enthalpy (kcal/mol)
C-C   [C]#N + [CH2]CC(=O)C(=O)CC=O                    120.1
C-C   [CH2]C#N + [CH2]C(=O)C(=O)CC=O                  76.0
C-C   [CH2]CC#N + O=[C]C(=O)CC=O                      84.3
C-C   N#CCC[C]=O + O=[C]CC=O                          75.6
C-C   N#CCCC(=O)[C]=O + [CH2]C=O                      77.5
C-C   [CH2]C(=O)C(=O)CCC#N + [CH]=O (formyl radical)  75.2
C-H   N#C[CH]CC(=O)C(=O)CC=O + [H] (hydrogen atom)    93.5
C-H   N#CC[CH]C(=O)C(=O)CC=O + [H] (hydrogen atom)    92.9
C-H   N#CCCC(=O)C(=O)[CH]C=O + [H] (hydrogen atom)    91.3
C-H   N#CCCC(=O)C(=O)C[C]=O + [H] (hydrogen atom)     90.3

**NC(=O)CC(=O)C(=O)CC(F)F**

bond  radicals formed                                   bond dissociation enthalpy (kcal/mol)
C-N   [NH2] (amino radical) + O=[C]CC(=O)C(=O)CC(F)F    100.8
C-C   N[C]=O + [CH2]C(=O)C(=O)CC(F)F                    80.2
C-C   [CH2]C(N)=O + O=[C]C(=O)CC(F)F                    81.8
C-C   NC(=O)C[C]=O + O=[C]CC(F)F                        75.3
C-C   NC(=O)CC(=O)[C]=O + [CH2]C(F)F                    83.5
C-C   [CH2]C(=O)C(=O)CC(N)=O + F[CH]F                   87.6
C-F   NC(=O)CC(=O)C(=O)C[CH]F + [F] (fluorine atom)     121.0
N-H   [NH]C(=O)CC(=O)C(=O)CC(F)F + [H] (hydrogen atom)  113.8
C-H   NC(=O)[CH]C(=O)C(=O)CC(F)F + [H] (hydrogen atom)  94.9
C-H   NC(=O)CC(=O)C(=O)[CH]C(F)F + [H] (hydrogen atom)  96.2
C-H   NC(=O)CC(=O)C(=O)C[C](F)F + [H] (hydrogen atom)   102.6

**NCC(=O)C(=O)CCCl**

bond  radicals formed                              bond dissociation enthalpy (kcal/mol)
C-N   [NH2] (amino radical) + [CH2]C(=O)C(=O)CCCl  78.6
C-C   [CH2]N + O=[C]C(=O)CCCl                      77.4
C-C   NC[C]=O + O=[C]CCCl                          72.9
C-C   NCC(=O)[C]=O + [CH2]CCl                      82.6
C-C   [CH2]C(=O)C(=O)CN + [CH2]Cl                  80.7
C-Cl  [CH2]CC(=O)C(=O)CN + [Cl] (chlorine atom)    84.0
N-H   [NH]CC(=O)C(=O)CCCl + [H] (hydrogen atom)    100.9
C-H   N[CH]C(=O)C(=O)CCCl + [H] (hydrogen atom)    71.0
C-H   NCC(=O)C(=O)[CH]CCl + [H] (hydrogen atom)    91.6
C-H   NCC(=O)C(=O)C[CH]Cl + [H] (hydrogen atom)    97.6

**NCC(=O)C(=O)Cc1ccco1**

bond  radicals formed                                  bond dissociation enthalpy (kcal/mol)
C-N   [NH2] (amino radical) + [CH2]C(=O)C(=O)Cc1ccco1  78.9
C-C   [CH2]N + O=[C]C(=O)Cc1ccco1                      76.7
C-C   NC[C]=O + O=[C]Cc1ccco1                          73.5
C-C   NCC(=O)[C]=O + [CH2]c1ccco1                      67.3
C-C   [CH2]C(=O)C(=O)CN + [c]1ccco1                    103.7
N-H   [NH]CC(=O)C(=O)Cc1ccco1 + [H] (hydrogen atom)    100.8
C-H   N[CH]C(=O)C(=O)Cc1ccco1 + [H] (hydrogen atom)    71.4
C-H   NCC(=O)C(=O)[CH]c1ccco1 + [H] (hydrogen atom)    76.8
C-H   NCC(=O)C(=O)Cc1[c]cco1 + [H] (hydrogen atom)     120.3
C-H   NCC(=O)C(=O)Cc1c[c]co1 + [H] (hydrogen atom)     120.0
C-H   NCC(=O)C(=O)Cc1cc[c]o1 + [H] (hydrogen atom)     120.1

**NCCC(=O)C(=O)CCc1ccccc1**

bond  radicals formed                                      bond dissociation enthalpy (kcal/mol)
C-N   [NH2] (amino radical) + [CH2]CC(=O)C(=O)CCc1ccccc1   87.3
C-C   [CH2]N + [CH2]C(=O)C(=O)CCc1ccccc1                   77.0
C-C   [CH2]CN + O=[C]C(=O)CCc1ccccc1                       85.8
C-C   NCC[C]=O + O=[C]CCc1ccccc1                           74.2
C-C   NCCC(=O)[C]=O + [CH2]Cc1ccccc1                       84.9
C-C   [CH2]C(=O)C(=O)CCN + [CH2]c1ccccc1 (benzyl radical)  71.2
C-C   [CH2]CC(=O)C(=O)CCN + [c]1ccccc1 (phenyl radical)    103.2
N-H   [NH]CCC(=O)C(=O)CCc1ccccc1 + [H] (hydrogen atom)     101.6
C-H   N[CH]CC(=O)C(=O)CCc1ccccc1 + [H] (hydrogen atom)     89.5
C-H   NC[CH]C(=O)C(=O)CCc1ccccc1 + [H] (hydrogen atom)     91.9
C-H   NCCC(=O)C(=O)[CH]Cc1ccccc1 + [H] (hydrogen atom)     90.2
C-H   NCCC(=O)C(=O)C[CH]c1ccccc1 + [H] (hydrogen atom)     88.6
C-H   NCCC(=O)C(=O)CCc1[c]cccc1 + [H] (hydrogen atom)      112.7
C-H   NCCC(=O)C(=O)CCc1c[c]ccc1 + [H] (hydrogen atom)      113.0
C-H   NCCC(=O)C(=O)CCc1cc[c]cc1 + [H] (hydrogen atom)      113.0

**NCCC(=O)C(=O)CF**

bond  radicals formed                             bond dissociation enthalpy (kcal/mol)
C-N   [NH2] (amino radical) + [CH2]CC(=O)C(=O)CF  87.1
C-C   [CH2]N + [CH2]C(=O)C(=O)CF                  76.6
C-C   [CH2]CN + O=[C]C(=O)CF                      85.0
C-C   NCC[C]=O + O=[C]CF                          73.6
C-C   NCCC(=O)[C]=O + [CH2]F                      81.3
C-F   [CH2]C(=O)C(=O)CCN + [F] (fluorine atom)    101.1
N-H   [NH]CCC(=O)C(=O)CF + [H] (hydrogen atom)    101.0
C-H   N[CH]CC(=O)C(=O)CF + [H] (hydrogen atom)    88.2
C-H   NC[CH]C(=O)C(=O)CF + [H] (hydrogen atom)    91.6
C-H   NCCC(=O)C(=O)[CH]F + [H] (hydrogen atom)    89.9

**NCCC(=O)C(=O)Cc1ccc(C(F)(F)F)cc1**

bond  radicals formed                                              bond dissociation enthalpy (kcal/mol)
C-N   [NH2] (amino radical) + [CH2]CC(=O)C(=O)Cc1ccc(C(F)(F)F)cc1  87.4
C-C   [CH2]N + [CH2]C(=O)C(=O)Cc1ccc(C(F)(F)F)cc1                  76.9
C-C   [CH2]CN + O=[C]C(=O)Cc1ccc(C(F)(F)F)cc1                      86.3
C-C   NCC[C]=O + O=[C]Cc1ccc(C(F)(F)F)cc1                          75.1
C-C   NCCC(=O)[C]=O + [CH2]c1ccc(C(F)(F)F)cc1                      71.8
C-C   [CH2]C(=O)C(=O)CCN + FC(F)(F)c1cc[c]cc1                      96.4
C-C   NCCC(=O)C(=O)Cc1cc[c]cc1 + F[C](F)F                          110.9
C-F   NCCC(=O)C(=O)Cc1ccc([C](F)F)cc1 + [F] (fluorine atom)        119.5
N-H   [NH]CCC(=O)C(=O)Cc1ccc(C(F)(F)F)cc1 + [H] (hydrogen atom)    101.0
C-H   N[CH]CC(=O)C(=O)Cc1ccc(C(F)(F)F)cc1 + [H] (hydrogen atom)    87.4
C-H   NC[CH]C(=O)C(=O)Cc1ccc(C(F)(F)F)cc1 + [H] (hydrogen atom)    92.1
C-H   NCCC(=O)C(=O)[CH]c1ccc(C(F)(F)F)cc1 + [H] (hydrogen atom)    83.5
C-H   NCCC(=O)C(=O)Cc1[c]cc(C(F)(F)F)cc1 + [H] (hydrogen atom)     114.2
C-H   NCCC(=O)C(=O)Cc1c[c]c(C(F)(F)F)cc1 + [H] (hydrogen atom)     114.0

**Nc1ccc(CC(=O)C(=O)CCCO)cc1**

bond  radicals formed                                          bond dissociation enthalpy (kcal/mol)
C-N   [NH2] (amino radical) + O=C(CCCO)C(=O)Cc1cc[c]cc1        104.6
C-C   Nc1cc[c]cc1 + [CH2]C(=O)C(=O)CCCO                        98.5
C-C   [CH2]c1ccc(N)cc1 + O=[C]C(=O)CCCO                        72.5
C-C   Nc1ccc(C[C]=O)cc1 + O=[C]CCCO                            75.9
C-C   Nc1ccc(CC(=O)[C]=O)cc1 + [CH2]CCO                        85.8
C-C   [CH2]C(=O)C(=O)Cc1ccc(N)cc1 + [CH2]CO                    85.1
C-C   [CH2]CC(=O)C(=O)Cc1ccc(N)cc1 + [CH2]O                    88.7
C-O   [CH2]CCC(=O)C(=O)Cc1ccc(N)cc1 + [OH] (hydroxyl radical)  96.2
N-H   [NH]c1ccc(CC(=O)C(=O)CCCO)cc1 + [H] (hydrogen atom)      91.3
C-H   Nc1[c]cc(CC(=O)C(=O)CCCO)cc1 + [H] (hydrogen atom)       113.3
C-H   Nc1c[c]c(CC(=O)C(=O)CCCO)cc1 + [H] (hydrogen atom)       113.1
C-H   Nc1ccc([CH]C(=O)C(=O)CCCO)cc1 + [H] (hydrogen atom)      81.4
C-H   Nc1ccc(CC(=O)C(=O)[CH]CCO)cc1 + [H] (hydrogen atom)      92.3
C-H   Nc1ccc(CC(=O)C(=O)C[CH]CO)cc1 + [H] (hydrogen atom)      99.3
C-H   Nc1ccc(CC(=O)C(=O)CC[CH]O)cc1 + [H] (hydrogen atom)      94.9
O-H   Nc1ccc(CC(=O)C(=O)CCC[O])cc1 + [H] (hydrogen atom)       105.9